Relaxed molecules: computed positions (Å); atoms in the order of the SMILES, hydrogens last

{"atoms": ["O", "C", "N", "C", "O", "C", "C", "Cl", "C", "O", "H", "H", "H", "H", "H", "H"],
 "positions": [[-1.67, 1.605, -1.364], [-0.88, 0.736, -1.102], [0.359, 0.529, -1.673], [1.161, -0.34, -0.946], [2.295, -0.63, -1.216], [0.351, -0.807, 0.26], [0.901, -0.19, 1.535], [0.99, 1.591, 1.433], [-1.078, -0.373, -0.081], [-1.841, 0.03, 1.017], [0.723, 1.096, -2.423], [0.448, -1.888, 0.352], [0.257, -0.424, 2.374], [1.911, -0.544, 1.712], [-1.576, -1.189, -0.617], [-2.351, 0.8, 0.738]]}

Bonds of each atom but hydrogen, with their lengths:
O1: C2 1.203
C2: O1 1.203, N3 1.380, C9 1.520
N3: C2 1.380, C4 1.388, H11 1.008
C4: N3 1.388, O5 1.201, C6 1.526
O5: C4 1.201
C6: C4 1.526, C7 1.519, C9 1.532, H12 1.089
C7: C6 1.519, Cl8 1.786, H13 1.083, H14 1.085
Cl8: C7 1.786
C9: C2 1.520, C6 1.532, O10 1.396, H15 1.096
O10: C9 1.396, H16 0.965

Double bonds: O1=C2, C4=O5

SMILES: O=C1NC(=O)[C@@H](CCl)[C@H]1O


{"atoms": ["C", "P", "C", "C", "C", "C", "C", "Cl", "H", "H", "H", "H", "H", "H", "H", "H", "H", "H"],
 "positions": [[-1.615, -1.949, 0.046], [-0.442, -0.806, -0.791], [0.844, -2.033, -1.266], [0.372, -0.137, 0.69], [0.549, 1.17, 0.953], [0.125, 2.265, 0.099], [0.34, 3.535, 0.457], [-0.14, 4.872, -0.515], [-2.413, -1.375, 0.512], [-2.06, -2.61, -0.699], [-1.119, -2.555, 0.806], [0.444, -2.691, -2.037], [1.163, -2.637, -0.415], [1.707, -1.513, -1.677], [0.742, -0.854, 1.42], [1.047, 1.454, 1.875], [-0.369, 2.039, -0.836], [0.826, 3.819, 1.378]]}

Bonds of each atom but hydrogen, with their lengths:
C1: P2 1.839, H9 1.088, H10 1.091, H11 1.091
P2: C1 1.839, C3 1.840, C4 1.818
C3: P2 1.840, H12 1.090, H13 1.091, H14 1.088
C4: P2 1.818, C5 1.345, H15 1.088
C5: C4 1.345, C6 1.452, H16 1.086
C6: C5 1.452, C7 1.337, H17 1.081
C7: C6 1.337, Cl8 1.721, H18 1.079
Cl8: C7 1.721

Double bonds: C4=C5, C6=C7

SMILES: CP(C)/C=C\C=C\Cl